**Computed conformers (isolated molecules, atoms numbered as in the SMILES, hydrogens last, from a machine-learned potential, ±0.1 kcal/mol)**

Cc1cc2cncc(C#N)c2cc1/C=N/O

| conformer | shape | ΔE (kcal/mol) |
| --- | --- | --- |
| 1 | C12-C13-C14-N15 179°; C14-N15-O16-H25 180° | 0.00 |
| 2 | C12-C13-C14-N15 -1°; C14-N15-O16-H25 180° | 0.26 |

Cc1cc2cncc(C#N)c2cc1/C=N\O

| conformer | shape | ΔE (kcal/mol) |
| --- | --- | --- |
| 1 | C12-C13-C14-N15 -31°; C14-N15-O16-H25 -178° | 0.00 |
| 2 | C12-C13-C14-N15 112°; C14-N15-O16-H25 -178° | 0.52 |

CC(=O)O[C@H](C[C@H]1CO1)Oc1ccccc1

| conformer | shape | ΔE (kcal/mol) |
| --- | --- | --- |
| 1 | C1-C2-O4-C5 174°; C2-O4-C5-C6 -100°; O4-C5-C6-C7 63°; C5-C6-C7-C8 -148°; O4-C5-O10-C11 -73° | 0.00 |
| 2 | C1-C2-O4-C5 -177°; C2-O4-C5-C6 -113°; O4-C5-C6-C7 -179°; C5-C6-C7-C8 -141°; O4-C5-O10-C11 -74° | 0.57 |
| 3 | C1-C2-O4-C5 -177°; C2-O4-C5-C6 -111°; O4-C5-C6-C7 180°; C5-C6-C7-C8 -140°; O4-C5-O10-C11 -75° | 0.59 |
| 4 | C1-C2-O4-C5 -177°; C2-O4-C5-C6 -94°; O4-C5-C6-C7 -57°; C5-C6-C7-C8 96°; O4-C5-O10-C11 -74° | 1.32 |
| 5 | C1-C2-O4-C5 -176°; C2-O4-C5-C6 -90°; O4-C5-C6-C7 -177°; C5-C6-C7-C8 -134°; O4-C5-O10-C11 -77° | 1.76 |

C=C[C@H](S/C=C\N(C)C)C(=O)OC

| conformer | shape | ΔE (kcal/mol) |
| --- | --- | --- |
| 1 | C1-C2-C3-S4 -108°; C2-C3-S4-C5 -56°; C3-S4-C5-C6 103°; C5-C6-N7-C8 -157°; C2-C3-C10-O11 35° | 0.00 |
| 2 | C1-C2-C3-S4 -115°; C2-C3-S4-C5 -63°; C3-S4-C5-C6 -98°; C5-C6-N7-C8 -17°; C2-C3-C10-O11 -154° | 0.12 |
| 3 | C1-C2-C3-S4 -111°; C2-C3-S4-C5 75°; C3-S4-C5-C6 52°; C5-C6-N7-C8 179°; C2-C3-C10-O11 -130° | 0.35 |
| 4 | C1-C2-C3-S4 -107°; C2-C3-S4-C5 74°; C3-S4-C5-C6 88°; C5-C6-N7-C8 12°; C2-C3-C10-O11 35° | 0.56 |
| 5 | C1-C2-C3-S4 -114°; C2-C3-S4-C5 156°; C3-S4-C5-C6 -53°; C5-C6-N7-C8 -44°; C2-C3-C10-O11 26° | 1.20 |

C#CCCCN=O

| conformer | shape | ΔE (kcal/mol) |
| --- | --- | --- |
| 1 | C2-C3-C4-C5 -62°; C3-C4-C5-N6 180°; C4-C5-N6-O7 -1° | 0.00 |
| 2 | C2-C3-C4-C5 62°; C3-C4-C5-N6 69°; C4-C5-N6-O7 -129° | 0.08 |
| 3 | C2-C3-C4-C5 61°; C3-C4-C5-N6 -176°; C4-C5-N6-O7 -118° | 0.11 |
| 4 | C2-C3-C4-C5 63°; C3-C4-C5-N6 67°; C4-C5-N6-O7 134° | 0.13 |
| 5 | C2-C3-C4-C5 177°; C3-C4-C5-N6 67°; C4-C5-N6-O7 -123° | 0.36 |

NC(=O)c1cc(Cc2ccccc2)[nH]n1

| conformer | shape | ΔE (kcal/mol) |
| --- | --- | --- |
| 1 | H16-N1-C2-O3 3°; N1-C2-C4-C5 -178°; C5-C6-C7-C8 153°; C6-C7-C8-C9 -66° | 0.00 |
| 2 | H16-N1-C2-O3 -176°; N1-C2-C4-C5 177°; C5-C6-C7-C8 146°; C6-C7-C8-C9 99° | 0.01 |
| 3 | H16-N1-C2-O3 3°; N1-C2-C4-C5 -179°; C5-C6-C7-C8 -143°; C6-C7-C8-C9 69° | 0.02 |
| 4 | H16-N1-C2-O3 -180°; N1-C2-C4-C5 180°; C5-C6-C7-C8 -145°; C6-C7-C8-C9 -118° | 0.03 |
| 5 | H16-N1-C2-O3 159°; N1-C2-C4-C5 -18°; C5-C6-C7-C8 -155°; C6-C7-C8-C9 76° | 6.26 |